**Proton affinities (calculated, gas phase, 298.15 K, machine-learned potential, ±2 kJ/mol)**

CC(=O)c1ncn[nH]1

ion formed,atom,proton affinity (kJ/mol)
CC(=O)c1[nH]nc[nH+]1,N,870.3
CC(=O)c1nc[nH+][nH]1,N,835.5
CC(=[OH+])c1ncn[nH]1,O,802.5

CC(=O)c1ncnc2nc(S(N)(=O)=O)[nH]c12

ion formed,atom,proton affinity (kJ/mol)
CC(=O)c1nc[nH+]c2nc(S(N)(=O)=O)[nH]c12,N,898.9
CC(=O)c1ncnc2[nH+]c(S(N)(=O)=O)[nH]c12,N,897.8
CC(=O)c1[nH+]cnc2nc(S(N)(=O)=O)[nH]c12,N,881.7
CC(=[OH+])c1ncnc2nc(S(N)(=O)=O)[nH]c12,O,817.9
CC(=O)c1ncnc2nc(S(N)(=O)=[OH+])[nH]c12,O,783.8

CC(=O)c1ncno1

ion formed,atom,proton affinity (kJ/mol)
CC(=O)c1[nH+]cno1,N,827.1
CC(=O)c1nc[nH+]o1,N,787.9
CC(=[OH+])c1ncno1,O,777.2

CC(=O)c1nn[nH]c1C

ion formed,atom,proton affinity (kJ/mol)
CC(=O)c1[nH+]n[nH]c1C,N,895.3
CC(=[OH+])c1nn[nH]c1C,O,864.0
CC(=O)c1n[nH+][nH]c1C,N,848.5

CC(=O)c1nncnc1CC(O)F

ion formed,atom,proton affinity (kJ/mol)
CC(=O)c1n[nH+]cnc1CC(O)F,N,879.8
CC(=O)c1[nH+]ncnc1CC(O)F,N,872.3
CC(=O)c1nnc[nH+]c1CC(O)F,N,865.5
CC(=[OH+])c1nncnc1CC(O)F,O,833.9

CC(=O)c1nncnc1OC(=O)O

ion formed,atom,proton affinity (kJ/mol)
CC(=O)c1n[nH+]cnc1OC(=O)O,N,869.1
CC(=O)c1[nH+]ncnc1OC(=O)O,N,861.5
CC(=O)c1nnc[nH+]c1OC(=O)O,N,827.9
CC(=[OH+])c1nncnc1OC(=O)O,O,810.3
CC(=O)c1nncnc1OC(O)=[OH+],O,794.7

CC(=O)c1nnn[nH]1

ion formed,atom,proton affinity (kJ/mol)
CC(=O)c1n[nH+]n[nH]1,N,834.6
CC(=O)c1[nH]nn[nH+]1,N,828.0
CC(=O)c1nn[nH+][nH]1,N,771.8
CC(=[OH+])c1nnn[nH]1,O,756.4

CC(=O)c1nsc(S(=O)(=O)Nc2nnc[nH]2)n1

ion formed,atom,proton affinity (kJ/mol)
CC(=O)c1nsc(S(=O)(=O)Nc2n[nH+]c[nH]2)n1,N,945.7
CC(=O)c1nsc(S(=O)(=O)Nc2[nH]cn[nH+]2)n1,N,932.1
CC(=O)c1nsc(S(=O)(=O)Nc2nnc[nH]2)[nH+]1,N,893.3
CC(=O)c1nc(S(=O)(=O)Nc2nnc[nH]2)s[nH+]1,N,845.1
CC(=[OH+])c1nsc(S(=O)(=O)Nc2nnc[nH]2)n1,O,829.9

CC(=O)c1nsnc1Br

ion formed,atom,proton affinity (kJ/mol)
CC(=[OH+])c1nsnc1Br,O,822.4
CC(=O)c1[nH+]snc1Br,N,815.2
CC(=O)c1ns[nH+]c1Br,N,812.0

CC(=O)c1oc(COC(C[N+](=O)[O-])B(O)O)nc1C#N

ion formed,atom,proton affinity (kJ/mol)
CC(=O)c1oc(COC(C[N+](=O)[O-])B(O)O)[nH+]c1C#N,N,812.7
CC(=[OH+])c1oc(COC(C[N+](=O)[O-])B(O)O)nc1C#N,O,800.1
CC(=O)c1oc(C[OH+]C(C[N+](=O)[O-])B(O)O)nc1C#N,O,797.5
CC(=O)c1oc(COC(C[N+](=O)[O-])B(O)O)nc1C#[NH+],N,769.6